Calculated positions (Å) and forces (eV/Å, ±0.009), distorted molecules. Atoms in the order of the SMILES, hydrogens last

CO[C@H]1CC[C@@H](c2ccc(N)cc2)CC1

Energy above the relaxed shape: 5.107 eV

atom x y z Fx Fy Fz
C1 -1.931 1.019 -3.733 1.315 1.842 -1.775
O2 -0.739 0.696 -3.139 0.839 -2.092 2.657
C3 -0.621 -0.742 -2.860 1.203 0.753 -1.877
C4 0.842 -0.897 -2.455 -0.169 -5.626 -0.374
C5 1.125 -0.386 -1.072 1.156 -4.207 1.192
C6 0.099 -0.776 0.065 2.980 0.152 -0.067
C7 0.563 -0.174 1.359 -2.198 1.643 1.396
C8 0.322 1.241 1.547 3.507 0.357 0.928
C9 0.772 1.881 2.768 -1.936 -3.968 -0.578
C10 0.982 0.926 3.894 1.191 4.575 -3.564
N11 1.324 1.559 5.044 0.570 3.998 1.325
C12 1.166 -0.416 3.637 0.555 -0.042 7.179
C13 0.820 -0.985 2.513 -0.650 2.933 -4.915
C14 -1.279 -0.446 -0.297 0.708 -11.039 -2.991
C15 -1.519 -1.245 -1.790 -3.247 3.922 1.231
H16 -2.867 0.809 -3.272 -0.538 -0.057 0.944
H17 -1.832 0.460 -4.632 -1.077 -0.176 -1.509
H18 -1.739 2.099 -3.939 -1.115 -0.642 -0.092
H19 -0.870 -1.319 -3.839 0.564 0.936 1.283
H20 1.580 -0.712 -3.277 -0.706 0.381 0.947
H21 0.887 -2.200 -2.349 0.153 3.297 -0.353
H22 1.071 0.581 -1.127 -0.044 5.862 -0.241
H23 2.186 -0.622 -0.724 -1.417 0.057 -0.472
H24 0.263 -1.805 0.200 -0.310 -1.770 0.020
H25 0.352 1.912 0.670 -0.761 -0.547 0.294
H26 0.753 2.968 2.828 0.101 -0.336 0.456
H27 1.711 2.614 5.074 -1.484 -3.592 -0.670
H28 1.795 1.034 5.707 0.902 -1.130 1.388
H29 1.431 -0.997 4.659 -0.487 0.843 -2.645
H30 0.871 -1.951 2.279 0.314 -3.983 -0.217
H31 -2.023 -0.930 0.269 -0.695 -0.081 1.283
H32 -1.376 0.457 -0.409 -1.529 9.419 -1.264
H33 -1.573 -2.298 -1.759 0.498 -1.199 0.508
H34 -2.615 -0.954 -2.104 1.809 -0.483 0.574

CC[C@@](C)(N)O

Energy above the relaxed shape: 4.553 eV

atom x y z Fx Fy Fz
C1 -0.301 2.084 -0.294 1.131 -1.510 3.896
C2 -0.400 0.801 0.728 -1.759 0.760 -4.758
C3 0.154 -0.323 -0.033 1.379 -4.783 0.258
C4 0.008 -1.759 0.920 8.822 2.966 -4.678
N5 -0.630 -0.536 -1.234 1.108 -7.223 0.544
O6 1.690 -0.158 -0.221 -8.029 11.453 5.849
H7 -0.525 2.807 0.416 -1.302 2.117 0.616
H8 0.708 2.379 -0.506 0.673 -0.725 -0.587
H9 -0.929 2.057 -1.121 -1.107 -0.157 -1.132
H10 0.247 0.748 1.497 1.802 1.359 3.203
H11 -1.462 0.536 1.019 1.329 0.598 -0.368
H12 0.683 -1.638 1.764 -0.857 0.158 0.480
H13 -0.939 -1.932 0.967 -5.503 -1.705 0.737
H14 0.702 -2.407 0.206 -2.154 0.400 1.440
H15 -0.416 0.030 -1.945 1.034 3.593 -2.990
H16 -0.230 -1.586 -1.885 -1.463 3.560 2.970
H17 2.028 -0.814 -0.559 4.896 -10.857 -5.480